Reaction energies (computed, gas phase, 298.15 K, ±2 to 4 kJ/mol):

reaction,reaction enthalpy (kJ/mol)
O=C(COO)OCCl ⇌ O=CC(=O)OCCl + O (water),-216
O=C(COO)OCCl + C (methane) ⇌ CCOO + O=COCCl,33
O=C(COO)OCCl + O (water) ⇌ O=C(COO)OCO + Cl (hydrogen chloride),-5
O=C(COO)OCCl + [H][H] (hydrogen) ⇌ O=C(CO)OCCl + O (water),-327
O=C(COO)OCCl + C (methane) ⇌ CC(=O)OCCl + COO (methyl hydroperoxide),13
O=C(COO)OCCl + ClCl (chlorine) ⇌ O=C(COO)OC(Cl)Cl + Cl (hydrogen chloride),-110
O=C(COO)OCCl + O (water) ⇌ O=C(O)COO + OCCl,-5
O=C(COO)OCCl + CSC (dimethyl sulfide) ⇌ O=C(CO)OCCl + CS(C)=O (dimethyl sulfoxide),-200
O=C(COS(=O)(=O)O)OCCc1ccccc1 + C (methane) ⇌ CCOC(=O)COS(=O)(=O)O + Cc1ccccc1 (toluene),10
O=C(COS(=O)(=O)O)OCCc1ccccc1 + O[N+](=O)[O-] (nitric acid) ⇌ O=C(COS(=O)(=O)O)OCCc1ccc([N+](=O)[O-])cc1 + O (water),-131
O=C(COS(=O)(=O)O)OCCc1ccccc1 + O (water) ⇌ O=C(CO)OCCc1ccccc1 + O=S(=O)(O)O,23
O=C(COS(=O)(=O)O)OCCc1ccccc1 + ClCl (chlorine) ⇌ O=C(COS(=O)(=O)O)OC(Cl)Cc1ccccc1 + Cl (hydrogen chloride),-120
O=C(COS(=O)(=O)O)OCCc1ccccc1 + ClCl (chlorine) ⇌ O=C(COS(=O)(=O)O)OCCc1ccc(Cl)cc1 + Cl (hydrogen chloride),-122
O=C(COS(=O)(=O)O)OCCc1ccccc1 + ClCl (chlorine) ⇌ O=C(OCCc1ccccc1)C(Cl)OS(=O)(=O)O + Cl (hydrogen chloride),-98
O=C(COS(=O)(=O)O)OCCc1ccccc1 + O (water) ⇌ O=C(O)COS(=O)(=O)O + OCCc1ccccc1 ((2-hydroxyethyl)benzene),21
O=C(COS(=O)(=O)O)OCCc1ccccc1 + C (methane) ⇌ CCc1ccccc1 (ethylbenzene) + COC(=O)COS(=O)(=O)O,24
O=C(COS(=O)(=O)O)OCF + O (water) ⇌ O=C(O)COS(=O)(=O)O + OCF,-3
O=C(COS(=O)(=O)O)OCF + C (methane) ⇌ CCOS(=O)(=O)O + O=COCF,33
O=C(COS(=O)(=O)O)OCF + ClCl (chlorine) ⇌ O=C(OCF)C(Cl)OS(=O)(=O)O + Cl (hydrogen chloride),-94
O=C(COS(=O)(=O)O)OCF + ClCl (chlorine) ⇌ O=C(COS(=O)(=O)O)OC(F)Cl + Cl (hydrogen chloride),-113
O=C(COS(=O)(=O)O)OCF + C (methane) ⇌ CC(=O)OCF + COS(=O)(=O)O,14
O=C(COS(=O)(=O)O)OCF + O (water) ⇌ O=C(CO)OCF + O=S(=O)(O)O,19
O=C(COS(=O)(=O)O)OC[N+](=O)[O-] + C (methane) ⇌ CC(=O)OC[N+](=O)[O-] + COS(=O)(=O)O,8
O=C(COS(=O)(=O)O)OC[N+](=O)[O-] + C (methane) ⇌ CCOS(=O)(=O)O + O=COC[N+](=O)[O-],30
O=C(COS(=O)(=O)O)OC[N+](=O)[O-] + O (water) ⇌ O=C(CO)OC[N+](=O)[O-] + O=S(=O)(O)O,16
O=C(COS(=O)(=O)O)OC[N+](=O)[O-] + ClCl (chlorine) ⇌ O=C(COS(=O)(=O)O)OC(Cl)[N+](=O)[O-] + Cl (hydrogen chloride),-89
O=C(COS(=O)(=O)O)OC[N+](=O)[O-] + O (water) ⇌ O=C(O)COS(=O)(=O)O + O=[N+]([O-])CO,-7
O=C(COS(=O)(=O)O)OC[N+](=O)[O-] + 3 [H][H] (hydrogen) ⇌ NCOC(=O)COS(=O)(=O)O + 2 O (water),-470
O=C(COS(=O)(=O)O)OC[N+](=O)[O-] + ClCl (chlorine) ⇌ O=C(OC[N+](=O)[O-])C(Cl)OS(=O)(=O)O + Cl (hydrogen chloride),-92
O=C(COS(=O)(=O)O)OCc1ccccc1 + C (methane) ⇌ CCOS(=O)(=O)O + O=COCc1ccccc1,39
O=C(COS(=O)(=O)O)OCc1ccccc1 + O[N+](=O)[O-] (nitric acid) ⇌ O=C(COS(=O)(=O)O)OCc1ccc([N+](=O)[O-])cc1 + O (water),-120
O=C(COS(=O)(=O)O)OCc1ccccc1 + O[N+](=O)[O-] (nitric acid) ⇌ O=C(COS(=O)(=O)O)OCc1cccc([N+](=O)[O-])c1 + O (water),-119
O=C(COS(=O)(=O)O)OCc1ccccc1 + O (water) ⇌ O=C(CO)OCc1ccccc1 + O=S(=O)(O)O,24
O=C(COS(=O)(=O)O)OCc1ccccc1 + ClCl (chlorine) ⇌ O=C(COS(=O)(=O)O)OCc1ccc(Cl)cc1 + Cl (hydrogen chloride),-119
O=C(COS(=O)(=O)O)OCc1ccccc1 + ClCl (chlorine) ⇌ O=C(COS(=O)(=O)O)OCc1ccccc1Cl + Cl (hydrogen chloride),-121
O=C(COS(=O)(=O)O)OCc1ccccc1 + ClCl (chlorine) ⇌ O=C(OCc1ccccc1)C(Cl)OS(=O)(=O)O + Cl (hydrogen chloride),-96
O=C(COS(=O)(=O)O)OCc1ccccc1 + ClCl (chlorine) ⇌ O=C(COS(=O)(=O)O)OC(Cl)c1ccccc1 + Cl (hydrogen chloride),-93
O=C(CP(=O)(O)O)OCS + ClCl (chlorine) ⇌ O=C(CP(=O)(O)O)OC(S)Cl + Cl (hydrogen chloride),-103
O=C(CP(=O)(O)O)OCS + O (water) ⇌ O=C(O)CP(=O)(O)O + OCS,13
O=C(CP(=O)(O)O)OCS + ClCl (chlorine) ⇌ O=C(OCS)C(Cl)P(=O)(O)O + Cl (hydrogen chloride),-76
O=C(CP(=O)(O)O)OCS + C (methane) ⇌ CC(=O)OCS + CP(=O)(O)O (methylphosphonic acid),2
O=C(CP(=O)(O)O)OCS + C (methane) ⇌ CCP(=O)(O)O + O=COCS,39